Conformers, computed (isolated molecules, atoms numbered as in the SMILES, hydrogens last, machine-learned potential, ±0.1 kcal/mol)

CC(=O)OCOC(=O)NCS

conformer: shape, relative energy (kcal/mol)
1: C1-C2-O4-C5 177°; C2-O4-C5-O6 -81°; O4-C5-O6-C7 -83°; C5-O6-C7-O8 -6°; O6-C7-N9-C10 -170°, 0.00
2: C1-C2-O4-C5 -179°; C2-O4-C5-O6 72°; O4-C5-O6-C7 77°; C5-O6-C7-O8 7°; O6-C7-N9-C10 14°, 0.87
3: C1-C2-O4-C5 -178°; C2-O4-C5-O6 175°; O4-C5-O6-C7 -82°; C5-O6-C7-O8 -5°; O6-C7-N9-C10 -171°, 1.14
4: C1-C2-O4-C5 178°; C2-O4-C5-O6 179°; O4-C5-O6-C7 83°; C5-O6-C7-O8 5°; O6-C7-N9-C10 -168°, 1.17
5: C1-C2-O4-C5 178°; C2-O4-C5-O6 -79°; O4-C5-O6-C7 -83°; C5-O6-C7-O8 -5°; O6-C7-N9-C10 -2°, 3.47

CC(C)(C)CNC(=O)OCBr

1: C1-C2-C5-N6 60°; C2-C5-N6-C7 -102°; C5-N6-C7-O8 -3°; N6-C7-O9-C10 172°; C7-O9-C10-Br11 -87°, 0.00
2: C1-C2-C5-N6 178°; C2-C5-N6-C7 96°; C5-N6-C7-O8 -174°; N6-C7-O9-C10 -175°; C7-O9-C10-Br11 86°, 1.39
3: C1-C2-C5-N6 -179°; C2-C5-N6-C7 -102°; C5-N6-C7-O8 -179°; N6-C7-O9-C10 -173°; C7-O9-C10-Br11 87°, 1.81
4: C1-C2-C5-N6 -60°; C2-C5-N6-C7 -101°; C5-N6-C7-O8 -1°; N6-C7-O9-C10 180°; C7-O9-C10-Br11 180°, 2.46

CC(C)(C)CNC(=O)OCC#N

1: C1-C2-C5-N6 -60°; C2-C5-N6-C7 -100°; C5-N6-C7-O8 -2°; N6-C7-O9-C10 -175°; C7-O9-C10-C11 82°, 0.00
2: C1-C2-C5-N6 -179°; C2-C5-N6-C7 -101°; C5-N6-C7-O8 -1°; N6-C7-O9-C10 176°; C7-O9-C10-C11 -82°, 0.21
3: C1-C2-C5-N6 -60°; C2-C5-N6-C7 -101°; C5-N6-C7-O8 -1°; N6-C7-O9-C10 -180°; C7-O9-C10-C11 180°, 0.31
4: C1-C2-C5-N6 -179°; C2-C5-N6-C7 -93°; C5-N6-C7-O8 170°; N6-C7-O9-C10 175°; C7-O9-C10-C11 -81°, 1.51

CC(C)(C)CNC(=O)OCC(F)(F)F

1: C1-C2-C5-N6 179°; C2-C5-N6-C7 -99°; C5-N6-C7-O8 -5°; N6-C7-O9-C10 -175°; C7-O9-C10-C11 102°, 0.00
2: C1-C2-C5-N6 -61°; C2-C5-N6-C7 -101°; C5-N6-C7-O8 -1°; N6-C7-O9-C10 174°; C7-O9-C10-C11 -103°, 0.25
3: C1-C2-C5-N6 -61°; C2-C5-N6-C7 101°; C5-N6-C7-O8 2°; N6-C7-O9-C10 -180°; C7-O9-C10-C11 180°, 0.35
4: C1-C2-C5-N6 -179°; C2-C5-N6-C7 -97°; C5-N6-C7-O8 172°; N6-C7-O9-C10 177°; C7-O9-C10-C11 -108°, 1.36

CC(C)(C)CNC(=O)OCC(N)=O

1: C1-C2-C5-N6 61°; C2-C5-N6-C7 -97°; C5-N6-C7-O8 -7°; N6-C7-O9-C10 177°; C7-O9-C10-C11 86°; hydrogen bond N12-H···O8 2.02 Å, 0.00
2: C1-C2-C5-N6 180°; C2-C5-N6-C7 103°; C5-N6-C7-O8 0°; N6-C7-O9-C10 175°; C7-O9-C10-C11 87°; hydrogen bond N12-H···O8 2.02 Å, 0.26
3: C1-C2-C5-N6 180°; C2-C5-N6-C7 -101°; C5-N6-C7-O8 1°; N6-C7-O9-C10 -178°; C7-O9-C10-C11 98°, 1.21
4: C1-C2-C5-N6 -180°; C2-C5-N6-C7 -104°; C5-N6-C7-O8 1°; N6-C7-O9-C10 178°; C7-O9-C10-C11 171°, 1.43
5: C1-C2-C5-N6 -60°; C2-C5-N6-C7 -96°; C5-N6-C7-O8 174°; N6-C7-O9-C10 175°; C7-O9-C10-C11 88°; hydrogen bond N12-H···O8 2.02 Å, 1.54

CC(C)(C)CNC(=O)OCC1CC1

1: C1-C2-C5-N6 60°; C2-C5-N6-C7 -100°; C5-N6-C7-O8 -2°; N6-C7-O9-C10 176°; C7-O9-C10-C11 -93°, 0.00
2: C1-C2-C5-N6 179°; C2-C5-N6-C7 -100°; C5-N6-C7-O8 -3°; N6-C7-O9-C10 -178°; C7-O9-C10-C11 78°, 0.05
3: C1-C2-C5-N6 -61°; C2-C5-N6-C7 101°; C5-N6-C7-O8 5°; N6-C7-O9-C10 -177°; C7-O9-C10-C11 79°, 0.21
4: C1-C2-C5-N6 -59°; C2-C5-N6-C7 -100°; C5-N6-C7-O8 -2°; N6-C7-O9-C10 -179°; C7-O9-C10-C11 179°, 0.55
5: C1-C2-C5-N6 -60°; C2-C5-N6-C7 -95°; C5-N6-C7-O8 171°; N6-C7-O9-C10 177°; C7-O9-C10-C11 -78°, 1.20